Relaxed molecules, calculated positions (bohr). Atoms in the order of the SMILES, hydrogens last

**O=C(O)/C(=C/c1ccc(Cl)cc1)C1CC1**

atom x y z
O1 2.797 5.070 4.275
C2 2.615 2.800 4.382
O3 3.480 1.471 6.380
C4 1.499 1.136 2.395
C5 0.907 2.307 0.216
C6 -0.042 1.200 -2.136
C7 0.595 -1.232 -2.949
C8 -0.318 -2.176 -5.218
C9 -1.892 -0.681 -6.695
Cl10 -3.039 -1.858 -9.520
C11 -2.529 1.753 -5.955
C12 -1.578 2.683 -3.695
C13 1.123 -1.576 3.013
C14 -1.303 -2.889 2.335
C15 -0.750 -2.257 5.043
H16 4.197 2.708 7.514
H17 1.163 4.340 0.202
H18 1.840 -2.385 -1.816
H19 0.188 -4.050 -5.850
H20 -3.737 2.895 -7.137
H21 -2.045 4.589 -3.116
H22 2.816 -2.726 2.992
H23 -2.732 -1.788 1.384
H24 -1.196 -4.841 1.753
H25 -0.249 -3.762 6.323
H26 -1.808 -0.725 5.881

Double bonds: O1=C2, C4=C5
Aromatic bonds: C6:C7, C6:C12, C7:C8, C8:C9, C9:C11, C11:C12

Angles: O1–C2–O3 122°, O1–C2–C4 126°, O3–C2–C4 112°, C2–C4–C5 115°, C2–C4–C13 118°, C5–C4–C13 127°, C4–C5–C6 129°, C5–C6–C7 123°, C5–C6–C12 118°, C7–C6–C12 118°, C6–C7–C8 121°, C7–C8–C9 119°, C8–C9–Cl10 119°, C8–C9–C11 121°, Cl10–C9–C11 120°, C9–C11–C12 119°, C6–C12–C11 121°, C4–C13–C14 121°, C4–C13–C15 118°, C14–C13–C15 60°, C13–C14–C15 60°, C13–C15–C14 60°

**N#CCCSC(=O)CC=O**

atom x y z
N1 -5.216 4.452 -5.418
C2 -4.288 2.908 -4.183
C3 -3.045 0.954 -2.674
C4 -0.290 0.644 -3.490
S5 1.280 -1.837 -1.769
C6 1.820 -0.214 1.098
O7 1.166 1.940 1.472
C8 3.147 -1.784 3.078
C9 1.569 -1.888 5.466
O10 1.241 -3.806 6.645
H11 -3.126 1.494 -0.693
H12 -4.067 -0.818 -2.908
H13 -0.165 0.124 -5.475
H14 0.753 2.387 -3.187
H15 3.573 -3.689 2.441
H16 4.904 -0.797 3.535
H17 0.738 -0.076 6.062

Double bonds: C6=O7, C9=O10
Triple bond: N1#C2

Angles: N1–C2–C3 178°, C2–C3–C4 111°, C3–C4–S5 112°, C4–S5–C6 99°, S5–C6–O7 124°, S5–C6–C8 114°, O7–C6–C8 123°, C6–C8–C9 110°, C8–C9–O10 123°